Bond lengths and angles of O=C1CC[C@H](Cc2ccccc2)C[C@H]1O, calculated (gas phase, atoms numbered as in the SMILES, hydrogens last):

| bond | length (Å) |
| --- | --- |
| O1=C2 | 1.214 |
| C2-C3 | 1.503 |
| C3-C4 | 1.535 |
| C4-C5 | 1.530 |
| C5-C6 | 1.538 |
| C6-C7 | 1.504 |
| C7:C8 | 1.394 |
| C8:C9 | 1.392 |
| C9:C10 | 1.389 |
| C10:C11 | 1.392 |
| C11:C12 | 1.389 |
| C5-C13 | 1.530 |
| C13-C14 | 1.530 |
| C14-O15 | 1.401 |
| C14-C2 | 1.515 |
| C12:C7 | 1.396 |

| angle | value (degrees) |
| --- | --- |
| O1-C2-C3 | 124.1 |
| O1-C2-C14 | 120.1 |
| C3-C2-C14 | 115.8 |
| C2-C3-C4 | 110.0 |
| C3-C4-C5 | 112.5 |
| C4-C5-C6 | 112.9 |
| C4-C5-C13 | 109.9 |
| C6-C5-C13 | 111.9 |
| C5-C6-C7 | 112.8 |
| C6-C7-C8 | 121.2 |
| C6-C7-C12 | 120.3 |
| C8-C7-C12 | 118.5 |
| C7-C8-C9 | 120.9 |
| C8-C9-C10 | 120.1 |